One bond to hydrogen stretched or pressed, calculated positions (Å) and forces (kcal/mol/Å, ±0.2). Atoms in the order of the SMILES, hydrogens last

molecule	bond	relaxed length (Å)	length (Å)	force on H, away from its neighbour (kcal/mol/Å)	energy above the relaxed shape (kcal/mol)
CS(=O)(=O)[SiH2]OCB(O)O	Si5–H15	1.466	1.906	-76.8	23.3
C#CCC(CN)(OC)OC	C5–H14	1.089	1.307	-90.7	12.2
O=C(CCO)NC[C@H]1CO1	C3–H11	1.093	1.421	-101.2	22.5

CS(=O)(=O)[SiH2]OCB(O)O

atom	x (Å)	y (Å)	z (Å)	Fx (kcal/mol/Å)	Fy (kcal/mol/Å)	Fz (kcal/mol/Å)
C1	-0.665	-2.489	-1.234	-0.2	1.1	0.1
S2	0.977	-1.831	-1.118	-1.6	-4.6	-3.6
O3	1.755	-2.410	-2.188	-0.1	1.4	1.9
O4	1.405	-1.999	0.255	0.0	2.1	-0.7
Si5	0.836	0.341	-1.477	-35.4	10.3	-59.4
O6	-0.058	1.025	-0.310	0.0	-0.9	-4.2
C7	0.402	1.140	1.063	1.4	-0.2	1.0
B8	-0.705	1.899	1.896	-0.7	0.6	0.6
O9	-0.472	2.137	3.211	0.3	-0.5	-1.1
O10	-1.859	2.303	1.308	0.6	-0.2	1.2
H11	-0.568	-3.550	-1.007	0.3	-0.3	0.1
H12	-1.296	-2.000	-0.495	0.1	-0.1	-0.4
H13	-1.040	-2.347	-2.244	0.4	0.3	0.4
H14	2.248	0.750	-1.462	-0.5	1.0	-1.9
H15	-0.059	0.606	-3.139	36.1	-10.6	66.9
H16	1.350	1.684	1.083	0.1	0.2	0.0
H17	0.598	0.144	1.465	0.0	0.2	0.0
H18	-1.199	2.600	3.632	-0.4	0.2	0.2
H19	-1.856	2.061	0.378	-0.2	0.0	-1.2

C#CCC(CN)(OC)OC

atom	x (Å)	y (Å)	z (Å)	Fx (kcal/mol/Å)	Fy (kcal/mol/Å)	Fz (kcal/mol/Å)
C1	-1.422	-3.061	0.609	0.0	0.1	-0.1
C2	-1.290	-1.994	0.065	0.1	-0.3	0.0
C3	-1.103	-0.717	-0.615	0.0	-0.5	-0.5
C4	0.033	0.125	-0.021	5.4	6.1	2.1
C5	1.320	-0.673	0.189	56.2	46.7	19.2
N6	1.812	-1.388	-0.975	1.4	5.3	3.5
O7	-0.488	0.631	1.183	-0.1	-0.7	-0.6
C8	0.409	1.412	1.958	0.9	-0.4	1.1
O9	0.396	1.167	-0.902	-1.0	-0.4	-0.3
C10	-0.650	2.051	-1.270	0.0	-0.2	0.1
H11	-1.550	-3.996	1.096	0.0	-0.2	0.1
H12	-0.888	-0.892	-1.669	-0.1	0.0	0.3
H13	-2.024	-0.137	-0.550	0.7	-0.1	0.1
H14	2.245	0.167	0.574	-64.1	-58.3	-26.8
H15	1.151	-1.384	0.995	2.9	2.3	1.4
H16	1.188	-2.146	-1.216	-0.6	-0.8	0.9
H17	1.864	-0.763	-1.769	0.0	0.1	0.0
H18	0.938	2.135	1.337	0.1	0.1	-0.1
H19	-0.198	1.938	2.687	-0.8	0.1	0.1
H20	1.133	0.788	2.483	-0.8	0.8	-0.3
H21	-0.175	2.902	-1.748	0.0	0.1	-0.2
H22	-1.339	1.588	-1.979	0.0	0.1	0.0
H23	-1.205	2.389	-0.395	-0.2	0.0	0.0

O=C(CCO)NC[C@H]1CO1

atom	x (Å)	y (Å)	z (Å)	Fx (kcal/mol/Å)	Fy (kcal/mol/Å)	Fz (kcal/mol/Å)
O1	0.433	1.568	-0.042	0.3	0.9	1.3
C2	-0.116	0.613	0.493	3.2	-7.9	-2.2
C3	0.241	0.149	1.890	44.4	-65.6	-5.3
C4	1.057	1.196	2.631	6.0	-8.6	-1.3
O5	2.308	1.417	2.019	-0.4	1.7	1.8
N6	-1.086	-0.105	-0.124	-0.8	0.1	1.4
C7	-1.435	0.104	-1.508	0.5	0.6	-0.2
C8	-0.832	-0.936	-2.416	-0.3	0.2	0.3
C9	0.423	-1.606	-2.107	0.4	-0.1	-0.1
O10	-0.834	-2.271	-1.905	-0.2	0.1	-0.2
H11	1.005	-1.044	1.778	-54.9	84.7	7.2
H12	-0.670	-0.093	2.441	3.4	-5.6	-0.4
H13	1.258	0.851	3.644	-0.2	0.4	-0.4
H14	0.484	2.125	2.698	-1.6	-0.6	-1.1
H15	2.100	1.747	1.138	0.0	0.0	-0.9
H16	-1.403	-0.952	0.314	0.8	0.2	-0.2
H17	-2.520	0.081	-1.611	-0.4	0.0	-0.1
H18	-1.082	1.094	-1.790	-0.2	-0.3	0.0
H19	-1.130	-0.860	-3.457	0.1	-0.1	0.1
H20	1.023	-2.008	-2.912	0.0	0.0	0.1
H21	0.952	-1.347	-1.199	0.0	-0.1	0.2